Computed enthalpies of isomers (gas phase, 298.15 K, ±1.1 kJ/mol)

C12H21BN2O6S2

isomer	ΔH relative to the lowest isomer listed (kJ/mol)
COC(=O)N1[C@H]2[C@H]([C@H]3SCC[C@@H]31)[C@@H](B(O)O)CN[C@H]2S(C)(=O)=O	105.3
COC(=O)N1[C@H]2[C@H]([C@@H]3SCC[C@@H]31)[C@H](B(O)O)CN[C@H]2S(C)(=O)=O	0.0
COC(=O)N1[C@H]2[C@H]([C@H]3SCC[C@H]31)[C@H](B(O)O)CN[C@H]2S(C)(=O)=O	13.1

C5H6F4

isomer	ΔH relative to the lowest isomer listed (kJ/mol)
F[C@H]1CC[C@@H]1C(F)(F)F	0.0
F[C@H]1CC[C@H]1C(F)(F)F	10.4